# Enthalpies of isomers of C12H14O3S, computed (gas phase, 298.15 K, from a machine-learned potential, ±0.3 kcal/mol)

isomer: enthalpy above the lowest of these (kcal/mol)
- CS(=O)(=O)/C(=C\Oc1ccccc1)C1CC1: 3.5
- CS(=O)(=O)/C(=C/Oc1ccccc1)C1CC1: 0.0